**Calculated conformers of Clc1ccc(/C=N\Cc2ccccc2)cc1 (gas phase, atoms numbered as in the SMILES, hydrogens last, ±0.1 kcal/mol)**

conformer  shape                                                    ΔE (kcal/mol)
1          C4-C5-C6-N7 140°; C6-N7-C8-C9 102°; N7-C8-C9-C10 27°     0.00
2          C4-C5-C6-N7 -39°; C6-N7-C8-C9 100°; N7-C8-C9-C10 2°      0.01
3          C4-C5-C6-N7 137°; C6-N7-C8-C9 105°; N7-C8-C9-C10 29°     0.02
4          C4-C5-C6-N7 40°; C6-N7-C8-C9 147°; N7-C8-C9-C10 48°      0.85
5          C4-C5-C6-N7 -39°; C6-N7-C8-C9 -147°; N7-C8-C9-C10 -161°  1.11